Reaction energies (computed, gas phase, 298.15 K, machine-learned potential, ±0.6 kcal/mol):

{"reaction": "O=C1CCO1 + O=C=O (carbon dioxide) = O=C(O)C1COC1=O", "heat_of_reaction_kcal_per_mol": 9.1}
{"reaction": "O=C(O)C(Cl)C1COC1=O + Cl (hydrogen chloride) = O=C(O)CC1COC1=O + ClCl (chlorine)", "heat_of_reaction_kcal_per_mol": 24.1}
{"reaction": "CCC(C)C1COC1=O = O=C1OCC1C1CCC1 + [H][H] (hydrogen)", "heat_of_reaction_kcal_per_mol": 35.1}